Geometry, computed (gas phase, Å, at the energy minimum)

28
C10H17N
H -0.0458 3.8762 1.1746
H 0.9043 -1.5491 0.4463
C 3.5709 -0.5228 -2.4653
C 2.5096 0.0804 -1.6677
C -1.1058 -0.7118 0.3927
H -0.3914 -2.7253 0.6820
C -2.5007 -1.1960 0.0026
C 0.5648 1.1618 -0.2291
C -1.0923 -0.3622 1.8788
H -0.0592 -2.0798 -0.9305
H -1.1798 2.5111 1.1352
H -0.8413 0.2427 -1.5170
H -1.8379 0.3990 2.1125
H -1.3204 -1.2487 2.4719
C -0.1485 2.8040 1.3348
H 3.5255 -1.6090 -2.4069
H 0.0633 2.6177 2.3880
H -2.7807 -2.0693 0.5931
H 4.5483 -0.2003 -2.1125
C 1.6479 0.5896 -0.9917
H -3.2470 -0.4184 0.1729
H 3.4747 -0.2350 -3.5108
H -2.5353 -1.4751 -1.0515
C -0.0993 -1.8303 0.1306
H -0.1149 0.0084 2.1892
N 0.8629 2.1376 0.5435
C -0.7933 0.5334 -0.4658
H -1.5784 1.2711 -0.3002

Structure: CC#C/C(CC(C)(C)C)=N/C

38
C12H20N2O3S
O 0.1978 0.0664 2.9159
H 0.0679 2.2769 -0.6631
C 0.6044 -1.0740 2.7902
H 3.9582 -3.2504 0.8400
C -1.7652 2.4679 0.4554
S 0.8126 -0.5026 -0.7137
C -0.4330 1.7809 0.1703
H 3.1252 -1.6280 -0.7091
C -1.5473 0.5005 -2.7182
H -2.0781 2.9824 -1.5922
N -2.9859 0.8727 -2.7397
C 3.4022 -2.4303 1.2876
H -2.0833 -0.9392 -1.2111
N 1.3141 -1.5212 1.7281
C 3.2046 -1.2615 0.3130
C -0.6802 0.3159 -0.1751
H -3.5550 3.0197 -0.6433
H 0.4166 -1.8599 3.5344
H -3.1922 1.7245 -3.2479
H 4.0132 -0.5378 0.3443
C 1.9763 -2.8198 1.6612
H -3.8508 0.6793 -0.7606
C -2.6283 2.4659 -0.8002
H 0.2132 1.8400 1.0450
H -0.9757 -0.2161 0.7324
C -2.9566 1.0476 -1.2658
H -1.5847 3.4904 0.7870
C -1.7408 0.0917 -1.2446
H 3.9321 -2.0967 2.1796
H 1.8889 -3.3330 2.6161
H -2.2758 1.9536 1.2746
H -0.8647 1.3462 -2.8284
O 0.4825 -1.8525 -1.0886
O 1.5043 0.3400 -1.6515
H 1.9623 0.3849 1.1656
H -1.2641 -0.2838 -3.4159
C 1.8697 -0.6162 0.7486
H 1.5155 -3.4241 0.8800

Structure: O=CN1CCC[C@H]1S(=O)(=O)[C@H]1CCC[C@H]2NC[C@H]21

38
C12H20N2O3S
H -0.0864 -3.5886 -1.2977
C 3.1760 -2.9508 0.5146
O -1.1601 -2.5230 0.0631
H -1.0289 1.1724 2.0084
H 4.2461 -2.9592 0.3225
C -0.2061 2.6826 -1.8305
O 1.5406 1.0431 1.6615
N 1.0832 -2.2886 -0.2368
H -1.9673 3.5866 -2.6142
C 2.7486 -1.7500 1.3697
H 2.1895 -3.7159 -1.3038
H -4.0165 2.5521 -0.0670
H 2.9040 -3.8845 1.0064
C -1.4306 0.5315 1.2210
H -0.3525 2.7272 0.3014
C 1.3036 -1.4458 0.9157
C -2.9830 2.3633 0.2269
N -1.4982 3.4395 -1.7292
H -2.6758 3.1482 0.9204
C -0.4718 0.6173 0.0196
H -0.7169 -0.1208 -0.7460
H -2.3487 1.4910 -1.6067
S 1.2204 0.3037 0.4714
C 2.3507 -2.7893 -0.7574
H 0.6897 3.2960 -1.8553
H 3.3895 -0.8928 1.1702
H -0.1953 1.9603 -2.6518
C -2.8678 0.9702 0.8772
H 2.7855 -1.9510 2.4357
O 2.0307 0.4719 -0.7064
H -1.4646 -0.4905 1.5961
C -0.6018 2.0288 -0.5001
C -2.0310 2.3056 -0.9370
H 0.5404 -1.6262 1.6708
H -3.4585 0.9337 1.7925
C -0.1271 -2.8332 -0.5008
H -3.3016 0.2320 0.1977
H 2.7919 -2.0468 -1.4222

Structure: O=CN1CCC[C@H]1S(=O)(=O)[C@H]1CCC[C@H]2NC[C@@H]21

38
C12H20N2O3S
C 1.9045 -1.7350 1.0763
O -0.7318 -0.9692 -1.8390
C 2.3363 -1.1569 -2.4119
H -3.8107 -0.1418 0.0103
H 2.0421 -0.5454 -3.2613
H 3.4234 -1.1423 -2.3377
C 0.3486 1.8814 0.6776
S 0.1360 0.0985 -1.4107
C 1.8082 -2.5928 -2.4831
H -3.4301 2.2889 0.8804
H 2.4518 -3.2388 -3.0748
C -2.8291 -0.1600 0.4908
H -2.1521 1.4076 -0.9892
C -0.1837 2.2576 2.0571
H -1.6459 3.7010 1.4427
C -2.5140 1.7780 1.2003
H 2.6195 -3.6206 -0.7329
H -2.0486 2.9036 2.9551
H 1.4032 1.6213 0.7505
H 1.9679 -2.7290 1.5412
H -3.6858 0.4321 2.3408
H -0.1162 1.3865 2.7109
N -2.8109 0.4711 1.8341
H 0.8130 -2.5955 -2.9173
H 0.4383 3.0394 2.4932
C -1.9412 0.9929 -0.0057
O 0.3537 1.2194 -2.2856
H -0.3225 -0.1464 0.8561
O 2.0139 -0.7028 1.7115
C 1.7679 -0.6269 -1.0947
C -1.6257 2.7384 1.9619
H 0.8493 -3.6535 -0.8326
C -0.4498 0.6896 0.1656
H -2.4149 -1.1654 0.4438
N 1.6868 -1.7979 -0.2584
H 2.3664 0.1493 -0.6221
C 1.7354 -3.0522 -1.0236
H 0.2466 2.7161 -0.0196

Structure: O=CN1CCC[C@H]1S(=O)(=O)[C@H]1CCC[C@@H]2NC[C@H]12